**Heats of reaction (calculated, isolated molecules, 298.15 K, machine-learned potential, ±4 kJ/mol)**

reaction	ΔH (kJ/mol)
CN=C(C=CO)CCN + O -> NCCC(=O)C=CO + CN	-3.5
NCCC(=O)C(Br)C(O)Br -> NCCC(=O)C=CO + BrBr	68.5
NCCC(=O)C1CC=CCC1O -> NCCC(=O)C=CO + C=CC=C	118.7
NCCC(=O)CCO -> NCCC(=O)C=CO + [H][H]	68.0
NCCC(O)C=CO -> NCCC(=O)C=CO + [H][H]	11.1
NCCC(=O)C(Cl)CO -> NCCC(=O)C=CO + Cl	-3.6
NCCC(=O)CC(O)O -> NCCC(=O)C=CO + O	24.3
NCCC(=O)C(Br)CO -> NCCC(=O)C=CO + Br	7.2
N#CC(O)(C=C(O)c1ccc(N)cc1)CC(=O)O -> Nc1ccc(C(O)=CC(=O)CC(=O)O)cc1 + C#N	-2.5
CN=C(C=C(O)c1ccc(N)cc1)CC(=O)O + O -> Nc1ccc(C(O)=CC(=O)CC(=O)O)cc1 + CN	-4.2
Nc1ccc(C(O)=CC(O)(O)CC(=O)O)cc1 -> Nc1ccc(C(O)=CC(=O)CC(=O)O)cc1 + O	-11.7
CC=C(O)c1ccc(N)cc1 + O=CCC(=O)O -> Nc1ccc(C(O)=CC(=O)CC(=O)O)cc1 + C	-107.7
Nc1ccc(C(O)(O)CC(=O)CC(=O)O)cc1 -> Nc1ccc(C(O)=CC(=O)CC(=O)O)cc1 + O	3.6
CC(=O)C=C(O)c1ccc(N)cc1 + O=C=O -> Nc1ccc(C(O)=CC(=O)CC(=O)O)cc1	33.8
Nc1ccc(C(O)=CC(=O)CC(=O)O)cc1[N+](=O)[O-] + O -> Nc1ccc(C(O)=CC(=O)CC(=O)O)cc1 + O[N+](=O)[O-]	123.9
COC(O)(C=C(O)c1ccc(N)cc1)CC(=O)O -> Nc1ccc(C(O)=CC(=O)CC(=O)O)cc1 + CO	-2.9
Nc1ccc(CC(C=C(O)C(F)F)=NO)cc1 + O -> Nc1ccc(CC(=O)C=C(O)C(F)F)cc1 + NO	34.6
Nc1ccc(CC(=O)CC(O)(Br)C(F)F)cc1 -> Nc1ccc(CC(=O)C=C(O)C(F)F)cc1 + Br	41.4
Nc1ccc(CC(=O)C(Br)C(O)C(F)F)cc1 -> Nc1ccc(CC(=O)C=C(O)C(F)F)cc1 + Br	11.9
Nc1ccc(CC(=O)C=C(O)C(F)F)cc1Cl + Cl -> Nc1ccc(CC(=O)C=C(O)C(F)F)cc1 + ClCl	126.2
Nc1ccc(CC(=O)C(Cl)C(O)C(F)F)cc1 -> Nc1ccc(CC(=O)C=C(O)C(F)F)cc1 + Cl	6.3
Nc1ccc(CC(=O)CC(O)C(F)F)cc1 -> Nc1ccc(CC(=O)C=C(O)C(F)F)cc1 + [H][H]	83.6
Nc1ccc(CC(=O)C(O)C(O)C(F)F)cc1 -> Nc1ccc(CC(=O)C=C(O)C(F)F)cc1 + O	1.5
Nc1ccc(CC(=O)CC(O)(Cl)C(F)F)cc1 -> Nc1ccc(CC(=O)C=C(O)C(F)F)cc1 + Cl	36.1
N#CC(O)(C=CO)Cc1ccc(N)cc1 -> Nc1ccc(CC(=O)C=CO)cc1 + C#N	10.1
Nc1ccc(C(Cl)C(=O)C=CO)cc1 + Cl -> Nc1ccc(CC(=O)C=CO)cc1 + ClCl	113.1
Nc1ccc(CC(=O)C(Br)CO)cc1 -> Nc1ccc(CC(=O)C=CO)cc1 + Br	8.2
Nc1ccc(CC(=O)C=CO)c([N+](=O)[O-])c1 + O -> Nc1ccc(CC(=O)C=CO)cc1 + O[N+](=O)[O-]	121.2
Nc1ccc(CC(=O)C(O)CO)cc1 -> Nc1ccc(CC(=O)C=CO)cc1 + O	-4.1
Nc1ccc(CC(O)C=CO)cc1 -> Nc1ccc(CC(=O)C=CO)cc1 + [H][H]	27.9
Nc1ccc(CC(O)(O)C=CO)cc1 -> Nc1ccc(CC(=O)C=CO)cc1 + O	-6.7
C=CO + CC(=O)Cc1ccc(N)cc1 -> Nc1ccc(CC(=O)C=CO)cc1 + C	-61.1